Calculated conformers of CO/C(CC(C)C)=N\CC(C)=O (gas phase, atoms numbered as in the SMILES, hydrogens last, ±0.1 kcal/mol):

conformer	shape	ΔE (kcal/mol)
1	C1-O2-C3-C4 44°; O2-C3-C4-C5 61°; C3-C4-C5-C6 -178°; C3-N8-C9-C10 70°; N8-C9-C10-C11 167°	0.00
2	C1-O2-C3-C4 -21°; O2-C3-C4-C5 174°; C3-C4-C5-C6 166°; C3-N8-C9-C10 -73°; N8-C9-C10-C11 -168°	0.28
3	C1-O2-C3-C4 4°; O2-C3-C4-C5 -172°; C3-C4-C5-C6 -166°; C3-N8-C9-C10 179°; N8-C9-C10-C11 14°	0.34
4	C1-O2-C3-C4 21°; O2-C3-C4-C5 75°; C3-C4-C5-C6 64°; C3-N8-C9-C10 -180°; N8-C9-C10-C11 22°	0.70